Calculated conformers (isolated molecules, atoms numbered as in the SMILES, hydrogens last, from a machine-learned potential, ±0.4 kJ/mol)

**N=CCO**

conformer: shape, relative energy (kJ/mol)
1: N1-C2-C3-O4 0°; C2-C3-O4-H9 0°; hydrogen bond O4-H···N1 2.03 Å, 0.0
2: N1-C2-C3-O4 3°; C2-C3-O4-H9 76°, 11.9
3: N1-C2-C3-O4 0°; C2-C3-O4-H9 -180°; hydrogen bond N1-H···O4 2.18 Å, 12.2
4: N1-C2-C3-O4 125°; C2-C3-O4-H9 -68°, 14.8
5: N1-C2-C3-O4 139°; C2-C3-O4-H9 80°, 20.3

**CC[C@@]1(NC(C)=O)CCc2nnoc2N1**

1: C1-C2-C3-N4 -54°; C2-C3-N4-C5 -67°; C3-N4-C5-C6 -179°; hydrogen bond N15-H···O7 2.20 Å, 0.0
2: C1-C2-C3-N4 58°; C2-C3-N4-C5 63°; C3-N4-C5-C6 174°, 8.7
3: C1-C2-C3-N4 -176°; C2-C3-N4-C5 68°; C3-N4-C5-C6 174°, 11.0

**COC(=O)[C@@H]1CCC[C@H]1Cl**

1: C1-O2-C3-O4 -1°; O2-C3-C5-C6 -81°, 0.0
2: C1-O2-C3-O4 0°; O2-C3-C5-C6 -73°, 0.2
3: C1-O2-C3-O4 0°; O2-C3-C5-C6 -110°, 1.2
4: C1-O2-C3-O4 1°; O2-C3-C5-C6 -162°, 5.4

**Cc1ccc(C(C)C)cc1COC1CCCC1**

1: C4-C5-C6-C7 122°; C9-C10-C11-O12 -2°; C10-C11-O12-C13 178°; C11-O12-C13-C14 -80°, 0.0
2: C4-C5-C6-C7 -118°; C9-C10-C11-O12 -116°; C10-C11-O12-C13 58°; C11-O12-C13-C14 -180°, 0.2
3: C4-C5-C6-C7 117°; C9-C10-C11-O12 108°; C10-C11-O12-C13 173°; C11-O12-C13-C14 -173°, 0.6
4: C4-C5-C6-C7 63°; C9-C10-C11-O12 -114°; C10-C11-O12-C13 62°; C11-O12-C13-C14 -176°, 0.7
5: C4-C5-C6-C7 -118°; C9-C10-C11-O12 111°; C10-C11-O12-C13 -65°; C11-O12-C13-C14 -154°, 1.4

**FC(F)(F)/N=C/C=C\CCl**

1: F1-C2-N5-C6 121°; N5-C6-C7-C8 178°; C7-C8-C9-Cl10 115°, 0.0
2: F1-C2-N5-C6 120°; N5-C6-C7-C8 14°; C7-C8-C9-Cl10 159°, 4.2
3: F1-C2-N5-C6 -116°; N5-C6-C7-C8 24°; C7-C8-C9-Cl10 140°, 4.7

**FC(F)(F)/N=C\C=C/CCl**

1: F1-C2-N5-C6 -179°; N5-C6-C7-C8 178°; C7-C8-C9-Cl10 116°, 0.0
2: F1-C2-N5-C6 169°; N5-C6-C7-C8 83°; C7-C8-C9-Cl10 120°, 15.1
3: F1-C2-N5-C6 168°; N5-C6-C7-C8 87°; C7-C8-C9-Cl10 -128°, 19.0